Computed bond lengths and angles (gas phase, atoms numbered as in the SMILES, hydrogens last):

CC(=O)OCOC(=O)CCO

bond	length (Å)
C1-C2	1.496
C2=O3	1.199
C2-O4	1.363
O4-C5	1.409
C5-O6	1.415
O6-C7	1.352
C7=O8	1.205
C7-C9	1.501
C9-C10	1.518
C10-O11	1.412
C1-H12	1.084
C1-H13	1.088
C1-H14	1.087
C5-H15	1.083
C5-H16	1.083
C9-H17	1.091
C9-H18	1.091
C10-H19	1.088
C10-H20	1.093
O11-H21	0.962

angle	value (degrees)
C1-C2-O3	126.3
C1-C2-O4	110.4
O3-C2-O4	123.4
C2-O4-C5	115.4
O4-C5-O6	110.2
C5-O6-C7	115.9
O6-C7-O8	123.5
O6-C7-C9	111.2
O8-C7-C9	125.3
C7-C9-C10	111.7
C9-C10-O11	112.2

CC(=O)OCOC(=O)CO

bond	length (Å)
C1-C2	1.496
C2=O3	1.199
C2-O4	1.365
O4-C5	1.407
C5-O6	1.418
O6-C7	1.345
C7=O8	1.203
C7-C9	1.506
C9-O10	1.399
C1-H11	1.083
C1-H12	1.088
C1-H13	1.088
C5-H14	1.083
C5-H15	1.083
C9-H16	1.093
C9-H17	1.092
O10-H18	0.964

angle	value (degrees)
C1-C2-O3	126.5
C1-C2-O4	110.3
O3-C2-O4	123.2
C2-O4-C5	115.3
O4-C5-O6	110.1
C5-O6-C7	115.8
O6-C7-O8	125.1
O6-C7-C9	111.5
O8-C7-C9	123.4
C7-C9-O10	110.9

CC(=O)OCOC(=O)CO[N+](=O)[O-]

bond	length (Å)
C1-C2	1.494
C2=O3	1.198
C2-O4	1.368
O4-C5	1.404
C5-O6	1.421
O6-C7	1.343
C7=O8	1.198
C7-C9	1.514
C9-O10	1.422
O10-N11	1.412
N11=O12	1.208
N11-O13	1.191
C1-H14	1.084
C1-H15	1.087
C1-H16	1.088
C5-H17	1.083
C5-H18	1.083
C9-H19	1.086
C9-H20	1.088

angle	value (degrees)
C1-C2-O3	126.7
C1-C2-O4	110.4
O3-C2-O4	122.8
C2-O4-C5	114.8
O4-C5-O6	109.5
C5-O6-C7	115.5
O6-C7-O8	125.9
O6-C7-C9	111.7
O8-C7-C9	122.4
C7-C9-O10	114.7
C9-O10-N11	112.5
O10-N11-O12	116.9
O10-N11-O13	112.9
O12-N11-O13	130.2